Reaction enthalpies from bond strengths, calculated (gas phase, 298.15 K, bond dissociation enthalpies in kJ/mol, ±2 kJ/mol):

C=CC1CCCCO1 + hydrogen peroxide (OO) -> water (O) + C=C(O)C1CCCCO1: ΔH -294.7 kJ/mol
  broken: H-C in C=CC1CCCCO1 458.4, O-O in hydrogen peroxide (OO) 209.5
  formed: H-O in water (O) 496.4, C-O in C=C(O)C1CCCCO1 466.2